Reaction enthalpies from bond strengths, computed (isolated molecules, 298.15 K, bond dissociation enthalpies in kcal/mol, machine-learned potential, ±0.5 kcal/mol)

C=CCCCN + F → C=CCCCF + N: ΔH 1.2 kcal/mol
  broken: C-N in C=CCCCN 85.6, F-H in F 136.3
  formed: C-F in C=CCCCF 113.5, N-H in N 107.2

NCC(N)C(=O)NCBr + N → NC(N)C(=O)NCBr + CN: ΔH 9.4 kcal/mol
  broken: C-C in NCC(N)C(=O)NCBr 72.5, N-H in N 107.2
  formed: C-N in NC(N)C(=O)NCBr 77.6, C-H in CN 92.7